Bonds broken and formed (calculated, gas phase, 298.15 K, bond dissociation enthalpies in kJ/mol, machine-learned potential, ±2 kJ/mol)

N#Cc1ccnc(C#N)c1 + hydrogen ([H][H]) → hydrogen cyanide (C#N) + 2-cyanopyridine (N#Cc1ccccn1)
Broken: C-C in N#Cc1ccnc(C#N)c1 541.7, H-H in hydrogen ([H][H]) 435.4
Formed: C-H in hydrogen cyanide (C#N) 528.3, C-H in 2-cyanopyridine (N#Cc1ccccn1) 472.4
ΔH = 977.1 - 1000.7 = -23.6 kJ/mol